## Calculated heats of reaction (isolated molecules, 298.15 K, machine-learned potential, ±0.6 kcal/mol)

{"reaction": "COCC(N)COC + methane (C) = CCOC + COCCN", "reaction_enthalpy_kcal_per_mol": 5.7}
{"reaction": "COCC(N)COC + methane (C) = dimethyl ether (COC) + COCC(C)N", "reaction_enthalpy_kcal_per_mol": 5.4}
{"reaction": "COCC(N)C[N+](=O)[O-] + chlorine (ClCl) = NC(COCCl)C[N+](=O)[O-] + hydrogen chloride (Cl)", "reaction_enthalpy_kcal_per_mol": -31.2}
{"reaction": "COCC(N)C[N+](=O)[O-] + chlorine (ClCl) = COCC(N)(Cl)C[N+](=O)[O-] + hydrogen chloride (Cl)", "reaction_enthalpy_kcal_per_mol": -31.8}
{"reaction": "CS(=O)(=O)CC(N)CBr + hydrogen chloride (Cl) = CS(=O)(=O)CC(N)CCl + hydrogen bromide (Br)", "reaction_enthalpy_kcal_per_mol": 2.5}
{"reaction": "CS(=O)(=O)CC(N)CBr + methane (C) = CCS(C)(=O)=O + NCCBr", "reaction_enthalpy_kcal_per_mol": 5.5}
{"reaction": "CS(=O)(=O)CC(N)CC(N)=O + methane (C) = CC(N)CC(N)=O + dimethyl sulfone (CS(C)(=O)=O)", "reaction_enthalpy_kcal_per_mol": 4.7}
{"reaction": "CS(=O)(=O)CC(N)CC(N)=O + methane (C) = CCS(C)(=O)=O + NCCC(N)=O", "reaction_enthalpy_kcal_per_mol": 6.9}
{"reaction": "CS(=O)(=O)CC(N)CC1CC1 + hydrogen ([H][H]) = CC(C)CC(N)CS(C)(=O)=O", "reaction_enthalpy_kcal_per_mol": -37.2}
{"reaction": "CS(=O)(=O)CC(N)CC1CC1 + chlorine (ClCl) = CS(=O)(=O)CC(N)CC1CC1Cl + hydrogen chloride (Cl)", "reaction_enthalpy_kcal_per_mol": -28.9}
{"reaction": "CS(=O)(=O)CC(N)CCN + methane (C) = CCCN + CS(=O)(=O)CCN", "reaction_enthalpy_kcal_per_mol": 6.4}
{"reaction": "CS(=O)(=O)CC(N)CCN + chlorine (ClCl) = CS(=O)(=O)C(Cl)C(N)CCN + hydrogen chloride (Cl)", "reaction_enthalpy_kcal_per_mol": -26.7}
{"reaction": "CS(=O)(=O)CC(N)CCO + methane (C) = CC(N)CCO + dimethyl sulfone (CS(C)(=O)=O)", "reaction_enthalpy_kcal_per_mol": 2.9}
{"reaction": "CS(=O)(=O)CC(N)CCO = CS(=O)(=O)CC(N)CC=O + hydrogen ([H][H])", "reaction_enthalpy_kcal_per_mol": 17.8}
{"reaction": "CS(=O)(=O)CC(N)CCl = C=C(N)CS(C)(=O)=O + hydrogen chloride (Cl)", "reaction_enthalpy_kcal_per_mol": 6.8}
{"reaction": "CS(=O)(=O)CC(N)CCl + chlorine (ClCl) = CS(=O)(=O)C(Cl)C(N)CCl + hydrogen chloride (Cl)", "reaction_enthalpy_kcal_per_mol": -24.9}